## Heats of reaction (computed, gas phase, 298.15 K, ±0.6 kcal/mol)

reaction,type,heat of reaction (kcal/mol),ΔG (kcal/mol)
COOCC(=O)CCN + methylamine (CN) ⇌ CN=C(CCN)COOC + water (O),imine formation with methylamine,2.5,3.6
COOCC(=O)CCN + hydrogen ([H][H]) ⇌ COOCC(O)CCN,hydrogenation of the C=O bond,-15.2,-5.8
COOCC(=O)CCN + chlorine (ClCl) ⇌ COOCC(=O)C(Cl)CN + hydrogen chloride (Cl),chlorination of a saturated carbon,-27.5,-26.6
COOCC(=O)CCN + methanol (CO) ⇌ COOCC(O)(CCN)OC,addition of methanol to the carbonyl group,-9.5,3.9
COOCC(=O)CCN + water (O) ⇌ COOCC(O)(O)CCN,hydration of the carbonyl group,-8.3,4.2
COOCC(=O)CCN + hydrogen cyanide (C#N) ⇌ COOCC(O)(C#N)CCN,addition of hydrogen cyanide to the carbonyl group,-12.7,-0.9
COOCC(=O)CCN + hydrogen ([H][H]) ⇌ methanol (CO) + NCCC(=O)CO,reduction of the peroxide with hydrogen,-70.1,-73.6
COOCC(=O)CCN + methane (C) ⇌ CC(=O)CCN + COOC,exchange of groups with methane,3.6,1.1